## Bonds broken and formed (computed, isolated molecules, 298.15 K, bond dissociation enthalpies in kJ/mol, machine-learned potential, ±2 kJ/mol)

CCc1ccccc1C(F)(F)F + Br (hydrogen bromide) -> FC(F)(F)c1ccccc1CCBr + [H][H] (hydrogen)
Broken: C-H in CCc1ccccc1C(F)(F)F 427.7, Br-H in Br (hydrogen bromide) 364.7
Formed: C-Br in FC(F)(F)c1ccccc1CCBr 300.1, H-H in [H][H] (hydrogen) 435.4
ΔH = 792.4 - 735.5 = 56.9 kJ/mol

CCc1ccccc1C(N)=O + F (hydrogen fluoride) -> CCc1cc(F)ccc1C(N)=O + [H][H] (hydrogen)
Broken: C-H in CCc1ccccc1C(N)=O 471.2, F-H in F (hydrogen fluoride) 570.3
Formed: C-F in CCc1cc(F)ccc1C(N)=O 529.7, H-H in [H][H] (hydrogen) 435.4
ΔH = 1041.5 - 965.1 = 76.4 kJ/mol

CCc1ccccc1CO + CCl (chloromethane) -> C (methane) + CC(Cl)c1ccccc1CO
Broken: H-C in CCc1ccccc1CO 365.5, C-Cl in CCl (chloromethane) 349.7
Formed: H-C in C (methane) 438.0, C-Cl in CC(Cl)c1ccccc1CO 303.0
ΔH = 715.2 - 741.0 = -25.8 kJ/mol